**Vibrations of C/C(=C/C(=O)O)B(O)O, C4H7BO4 (calculated, gas phase, harmonic)**

Vibrational wavenumbers, cm⁻¹: 38, 92, 156, 206, 238, 245, 330, 332, 358, 472, 524, 598, 618, 695, 696, 711, 767, 863, 900, 952, 1037, 1044, 1059, 1130, 1184, 1200, 1316, 1383, 1414, 1425, 1469, 1481, 1494, 1671, 1765, 3042, 3111, 3130, 3168, 3545, 3772, 3852
Zero-point energy: 319.9 kJ/mol
Entropy at 298.15 K (vibrations below 60 cm^-1 counted as 60): 393.6 J/(mol K)
Rotational constants (GHz): 2.734, 1.103, 0.790